## Bonds broken and formed, computed (isolated molecules, 298.15 K, bond dissociation enthalpies in kJ/mol, from a machine-learned potential, ±1.9 kJ/mol)

O=CC=CCCl + methane, C → CC(Cl)C=CC=O + hydrogen, [H][H]
Broken: C-H in O=CC=CCCl 340.0, C-H in methane, C 438.0
Formed: C-C in CC(Cl)C=CC=O 304.2, H-H in hydrogen, [H][H] 435.4
ΔH = 778.0 - 739.6 = 38.4 kJ/mol

Oc1ccc(S)cc1 + hydrogen bromide, Br → Sc1ccc(Br)cc1 + water, O
Broken: C-O in Oc1ccc(S)cc1 466.5, Br-H in hydrogen bromide, Br 364.7
Formed: C-Br in Sc1ccc(Br)cc1 344.7, O-H in water, O 496.4
ΔH = 831.2 - 841.1 = -9.9 kJ/mol